Tautomeric equilibria (computed, isolated molecules, 298.15 K, ±0.5 kcal/mol)

tautomer A: tautomer B, ΔH (A to B) (kcal/mol), ΔG (A to B) (kcal/mol)
CC(=O)C1CC(CN)CO1: C=C(O)C1CC(CN)CO1, 10.4, 11.1
CC(=O)C1CC(CN)CO1: CC(O)=C1CC(CN)CO1, 6.5, 6.7
CC(=O)C1CC(N(C)C)CO1: CC(O)=C1CC(N(C)C)CO1, 8.1, 8.0
CC(=O)C1CC(N(C)C)CO1: C=C(O)C1CC(N(C)C)CO1, 8.5, 9.6
CC(=O)C1CC(N)CO1: CC(O)=C1CC(N)CO1, 8.6, 8.2
CC(=O)C1CC(N)CO1: C=C(O)C1CC(N)CO1, 8.8, 10.0
CC(=O)C1COC(C#N)C1: C=C(O)C1COC(C#N)C1, 10.8, 11.1
CC(=O)C1COC(C#N)C1: CC(O)=C1COC(C#N)C1, 9.7, 9.8
CC(=O)C1COC(C(=O)O)C1: CC(O)=C1COC(C(=O)O)C1, 10.1, 10.4
CC(=O)C1COC(C(=O)O)C1: C=C(O)C1COC(C(=O)O)C1, 10.7, 12.1
CC(=O)C1COC(C(=O)O)C1: CC(O)=C1COC(=C(O)O)C1, 34.5, 34.0
CC(=O)C1COC(C(=O)O)C1: CC(=O)C1COC(=C(O)O)C1, 24.7, 23.6
CC(=O)C1COC(C(C)(C)C)C1: C=C(O)C1COC(C(C)(C)C)C1, 9.8, 11.3
CC(=O)C1COC(C(C)(C)C)C1: CC(O)=C1COC(C(C)(C)C)C1, 9.4, 9.5
CC(=O)C1COC(C(C)=O)C1: C=C(O)C1COC(C(C)=O)C1, 10.7, 11.8
CC(=O)C1COC(C(C)=O)C1: C=C(O)C1COC(=C(C)O)C1, 18.9, 19.1
CC(=O)C1COC(C(C)=O)C1: C=C(O)C1COC(C(=C)O)C1, 22.9, 23.4
CC(=O)C1COC(C(C)=O)C1: CC(=O)C1COC(=C(C)O)C1, 8.3, 8.2
CC(=O)C1COC(C2CC2)C1: CC(O)=C1COC(C2CC2)C1, 9.5, 9.6
CC(=O)C1COC(C2CC2)C1: C=C(O)C1COC(C2CC2)C1, 10.8, 12.0